Computed forces (±9 meV/Å), one bond to hydrogen stretched or pressed. Atoms in the order of the SMILES, hydrogens last

molecule	bond	relaxed length (Å)	length (Å)	force on H, away from its neighbour (meV/Å)	energy above the relaxed shape (meV)
OCC/C=C\[C@@H](O)c1ccc(F)cc1	C14–H27	1.079	1.188	-2871	173
C=C(C)[C@@H](C=O)/C=C\CC(C)=O	C11–H26	1.090	1.199	-2632	159
CSCC(=N)[Si](C)(C)C	C9–H24	1.091	1.005	3676	147
C(=C/[C@@H]1C[C@H]1Oc1ccccc1)/c1ccncc1	C17–H32	1.082	1.407	-4669	1026
C=C(/C=C\c1ccncc1)CN	C7–H18	1.081	1.189	-2725	161
CC(=O)OC[C@@H](Br)CCO	C1–H11	1.085	1.193	-2766	167